Conformers, computed (isolated molecules, atoms numbered as in the SMILES, hydrogens last, machine-learned potential, ±0.1 kcal/mol):

Cc1cccc(CN[C@@H]2CCCCC[C@H](C(N)=O)C2)c1CCO

| conformer | shape | energy above the lowest (kcal/mol) |
| --- | --- | --- |
| 1 | C5-C6-C7-N8 94°; C6-C7-N8-C9 -169°; C7-N8-C9-C10 -65°; C14-C15-C16-N17 154°; C15-C16-N17-H45 161°; hydrogen bond N17-H···O23 2.21 Å; hydrogen bond O23-H···O18 1.79 Å | 0.00 |
| 2 | C5-C6-C7-N8 105°; C6-C7-N8-C9 -179°; C7-N8-C9-C10 -76°; C14-C15-C16-N17 -90°; C15-C16-N17-H45 176°; hydrogen bond O23-H···N8 1.85 Å | 3.16 |
| 3 | C5-C6-C7-N8 -108°; C6-C7-N8-C9 -169°; C7-N8-C9-C10 -160°; C14-C15-C16-N17 -89°; C15-C16-N17-H45 -180°; hydrogen bond N17-H···O23 2.25 Å | 4.14 |
| 4 | C5-C6-C7-N8 71°; C6-C7-N8-C9 -169°; C7-N8-C9-C10 52°; C14-C15-C16-N17 11°; C15-C16-N17-H45 -8°; hydrogen bond O23-H···O18 1.91 Å | 4.92 |
| 5 | C5-C6-C7-N8 34°; C6-C7-N8-C9 61°; C7-N8-C9-C10 -153°; C14-C15-C16-N17 -142°; C15-C16-N17-H45 179°; hydrogen bond N17-H···N8 1.89 Å | 5.24 |

Cc1cccc(CN[C@@H]2CSCC[C@@H]2Br)c1

| conformer | shape | energy above the lowest (kcal/mol) |
| --- | --- | --- |
| 1 | C5-C6-C7-N8 50°; C6-C7-N8-C9 61°; C7-N8-C9-C10 -179°; N8 on C9 equatorial; Br15 on C14 axial | 0.00 |
| 2 | C5-C6-C7-N8 -112°; C6-C7-N8-C9 -178°; C7-N8-C9-C10 -62°; N8 on C9 equatorial; Br15 on C14 axial | 1.23 |
| 3 | C5-C6-C7-N8 69°; C6-C7-N8-C9 -178°; C7-N8-C9-C10 -62°; N8 on C9 equatorial; Br15 on C14 axial | 1.31 |
| 4 | C5-C6-C7-N8 75°; C6-C7-N8-C9 59°; C7-N8-C9-C10 -85°; N8 on C9 equatorial; Br15 on C14 axial | 1.49 |
| 5 | C5-C6-C7-N8 -104°; C6-C7-N8-C9 59°; C7-N8-C9-C10 -96°; N8 on C9 axial; Br15 on C14 equatorial | 1.63 |

Cc1cccc(CO)c1[C@@H](CO)C(=O)[C@@H]1CCO[C@@H]2CCC[C@@H]21

| conformer | shape | energy above the lowest (kcal/mol) |
| --- | --- | --- |
| 1 | C5-C6-C7-O8 3°; C6-C7-O8-H32 177°; C6-C9-C10-C11 97°; C9-C10-C11-O12 -167°; C10-C11-O12-H36 -66°; C13 on C15 equatorial; C20 on C19 equatorial; C22 on C23 axial; hydrogen bond O12-H···O14 2.11 Å | 0.00 |
| 2 | C5-C6-C7-O8 2°; C6-C7-O8-H32 177°; C6-C9-C10-C11 103°; C9-C10-C11-O12 -164°; C10-C11-O12-H36 -64°; C13 on C15 equatorial; C20 on C19 equatorial; C22 on C23 axial; hydrogen bond O12-H···O14 2.06 Å | 0.44 |
| 3 | C5-C6-C7-O8 -104°; C6-C7-O8-H32 58°; C6-C9-C10-C11 95°; C9-C10-C11-O12 -175°; C10-C11-O12-H36 -72°; C13 on C15 equatorial; C20 on C19 equatorial; C22 on C23 axial; hydrogen bond O12-H···O14 2.19 Å | 4.23 |
| 4 | C5-C6-C7-O8 7°; C6-C7-O8-H32 72°; C6-C9-C10-C11 100°; C9-C10-C11-O12 -63°; C10-C11-O12-H36 173°; C13 on C15 equatorial; C20 on C19 equatorial; C22 on C23 axial | 5.68 |
| 5 | C5-C6-C7-O8 110°; C6-C7-O8-H32 -61°; C6-C9-C10-C11 110°; C9-C10-C11-O12 -52°; C10-C11-O12-H36 -41°; hydrogen bond O12-H···O8 2.03 Å | 6.17 |

Cc1cccc(CO)c1[C@@H](CO)C(=O)[C@@H]1CCO[C@H]2CCC[C@@H]21

| conformer | shape | energy above the lowest (kcal/mol) |
| --- | --- | --- |
| 1 | C5-C6-C7-O8 91°; C6-C7-O8-H32 113°; C6-C9-C10-C11 -72°; C9-C10-C11-O12 -176°; C10-C11-O12-H36 -72°; C13 on C15 axial; C20 on C19 equatorial; C22 on C23 equatorial; hydrogen bond O8-H···O14 2.17 Å; hydrogen bond O12-H···O14 2.25 Å | 0.00 |
| 2 | C5-C6-C7-O8 -109°; C6-C7-O8-H32 58°; C6-C9-C10-C11 102°; C9-C10-C11-O12 -66°; C10-C11-O12-H36 175°; C13 on C15 axial; C20 on C19 equatorial; C22 on C23 equatorial | 1.61 |
| 3 | C5-C6-C7-O8 4°; C6-C7-O8-H32 179°; C6-C9-C10-C11 99°; C9-C10-C11-O12 -171°; C10-C11-O12-H36 -69°; hydrogen bond O12-H···O14 2.13 Å | 5.13 |
| 4 | C5-C6-C7-O8 103°; C6-C7-O8-H32 -57°; C6-C9-C10-C11 -25°; C9-C10-C11-O12 -174°; C10-C11-O12-H36 -176°; C13 on C15 axial; C20 on C19 equatorial; C22 on C23 equatorial | 7.26 |
| 5 | C5-C6-C7-O8 -95°; C6-C7-O8-H32 53°; C6-C9-C10-C11 -24°; C9-C10-C11-O12 89°; C10-C11-O12-H36 174°; C13 on C15 axial; C20 on C19 equatorial; C22 on C23 equatorial | 7.94 |

Cc1cccc(COc2cccc3nnccc23)n1

| conformer | shape | energy above the lowest (kcal/mol) |
| --- | --- | --- |
| 1 | C5-C6-C7-O8 29°; C6-C7-O8-C9 72°; C7-O8-C9-C10 0° | 0.00 |
| 2 | C5-C6-C7-O8 31°; C6-C7-O8-C9 71°; C7-O8-C9-C10 -1° | 0.02 |
| 3 | C5-C6-C7-O8 2°; C6-C7-O8-C9 179°; C7-O8-C9-C10 2° | 0.63 |
| 4 | C5-C6-C7-O8 0°; C6-C7-O8-C9 180°; C7-O8-C9-C10 0° | 0.86 |

Cc1cccc(Cl)c1C(=O)Oc1ccccc1

| conformer | shape | energy above the lowest (kcal/mol) |
| --- | --- | --- |
| 1 | C6-C8-C9-O10 107°; C8-C9-O11-C12 176°; C9-O11-C12-C13 112° | 0.00 |
| 2 | C6-C8-C9-O10 -111°; C8-C9-O11-C12 -176°; C9-O11-C12-C13 -66° | 0.13 |
| 3 | C6-C8-C9-O10 111°; C8-C9-O11-C12 177°; C9-O11-C12-C13 -106° | 0.14 |
| 4 | C6-C8-C9-O10 109°; C8-C9-O11-C12 -8°; C9-O11-C12-C13 122° | 2.79 |